## Deprotonation enthalpies, computed (gas phase, 298.15 K, ±1.9 kJ/mol)

### FC1CCCC1S

ion formed: atom; deprotonation enthalpy (kJ/mol)
FC1CCCC1[S-]: S; 1446.4

### N#CC1CCCC1C=O

N#CC1CCC[C-]1C=O: C; 1477.1
N#C[C-]1CCCC1C=O: C; 1518.7